Calculated tautomeric equilibria (gas phase, 298.15 K, from a machine-learned potential, ±1.5 kJ/mol):

tautomer A	tautomer B	ΔH (A to B) (kJ/mol)	ΔG (A to B) (kJ/mol)
CC1CC(S)CCC1=O	CC1CC(S)CC=C1O	42.0	42.5
CC1CC(S)CCC1=O	CC1=C(O)CCC(S)C1	37.3	35.5
Cc1c[nH]c(C=O)n1	C=c1cnc(=CO)[nH]1	122.8	122.6
Cc1c[nH]c(C=O)n1	Cc1cnc(C=O)[nH]1	0.5	0.6
Cc1c[nH]c(C=O)n1	CC1=NC(C=O)N=C1	93.0	90.9
Cc1c[nH]c(C=O)n1	CC1=NC(=CO)N=C1	61.5	61.9
COC(=O)CN	COC(O)=CN	109.4	109.9
COC(=O)CN	COC(O)C=N	92.4	95.7
O=[N+]([O-])CC(O)CBr	[O-][N+](O)=CC(O)CBr	50.4	47.8
CC(=O)N=CN	CC(O)=NC=N	58.0	55.3
CC(=O)N=CN	C=C(O)NC=N	78.0	80.2
CC(=O)N=CN	C=C(O)N=CN	80.0	80.6
OCCc1cc(O)on1	O=C1CC(CCO)=NO1	-24.2	-25.0
OCCc1cc(O)on1	O=c1cc(CCO)[nH]o1	-5.8	-6.5
CCCC(O)C[N+](=O)[O-]	CCCC(O)C=[N+]([O-])O	52.5	52.7